Isomers, calculated (isolated molecules, 298.15 K)

C10H12N6O2S (±0.3 kcal/mol)

{"isomer": "N[C@@H]1NC[C@H]1NS(=O)(=O)c1ccnc2nnccc12", "enthalpy_above_the_lowest_of_these_kcal_per_mol": 0.1}
{"isomer": "N[C@@H]1NC[C@@H]1NS(=O)(=O)c1ccnc2nnccc12", "enthalpy_above_the_lowest_of_these_kcal_per_mol": 0.0}

C10H14N3O3PS (±0.8 kcal/mol)

{"isomer": "CP(C)[C@@](C)(c1ncc(C#CO)nn1)S(C)(=O)=O", "enthalpy_above_the_lowest_of_these_kcal_per_mol": 30.8}
{"isomer": "CC(=O)Nc1nc(P(C)C)ccc1SC[N+](=O)[O-]", "enthalpy_above_the_lowest_of_these_kcal_per_mol": 0.0}

C7H13N5O2 (±0.6 kcal/mol)

{"isomer": "COc1cnnn1[C@@H](NCN)C(C)=O", "enthalpy_above_the_lowest_of_these_kcal_per_mol": 30.1}
{"isomer": "CC(=O)NC[C@@](C)(CO)n1cnnn1", "enthalpy_above_the_lowest_of_these_kcal_per_mol": 0.0}